Bond lengths and angles of ON[C@]1(B(O)O)CCCCCCO1, calculated (gas phase, atoms numbered as in the SMILES, hydrogens last)

{"bond": "O1-N2", "length_angstrom": 1.433}
{"bond": "N2-C3", "length_angstrom": 1.457}
{"bond": "C3-B4", "length_angstrom": 1.613}
{"bond": "B4-O5", "length_angstrom": 1.362}
{"bond": "B4-O6", "length_angstrom": 1.352}
{"bond": "C3-C7", "length_angstrom": 1.532}
{"bond": "C7-C8", "length_angstrom": 1.535}
{"bond": "C8-C9", "length_angstrom": 1.528}
{"bond": "C9-C10", "length_angstrom": 1.528}
{"bond": "C10-C11", "length_angstrom": 1.534}
{"bond": "C11-C12", "length_angstrom": 1.518}
{"bond": "C12-O13", "length_angstrom": 1.420}
{"bond": "O13-C3", "length_angstrom": 1.444}

{"angle": "O1-N2-C3", "value_degrees": 109.4}
{"angle": "N2-C3-B4", "value_degrees": 108.1}
{"angle": "N2-C3-C7", "value_degrees": 106.3}
{"angle": "N2-C3-O13", "value_degrees": 104.9}
{"angle": "B4-C3-C7", "value_degrees": 113.1}
{"angle": "B4-C3-O13", "value_degrees": 111.9}
{"angle": "C7-C3-O13", "value_degrees": 111.9}
{"angle": "C3-B4-O5", "value_degrees": 118.0}
{"angle": "C3-B4-O6", "value_degrees": 122.2}
{"angle": "O5-B4-O6", "value_degrees": 119.8}
{"angle": "C3-C7-C8", "value_degrees": 115.0}
{"angle": "C7-C8-C9", "value_degrees": 114.6}
{"angle": "C8-C9-C10", "value_degrees": 117.4}
{"angle": "C9-C10-C11", "value_degrees": 115.6}